## Calculated bonds broken and formed (isolated molecules, 298.15 K, bond dissociation enthalpies in kcal/mol, ±0.6 kcal/mol)

N#CN1CC(C(F)(F)F)CC1=O + ClCl -> Cl + N#CN1C(=O)CC(C(F)(F)F)C1Cl; broken H-C in N#CN1CC(C(F)(F)F)CC1=O 95.6, Cl-Cl in ClCl 57.8; formed H-Cl in Cl 103.0, C-Cl in N#CN1C(=O)CC(C(F)(F)F)C1Cl 78.5; ΔH 153.4 - 181.5 = -28.1 kcal/mol